Computed conformers (isolated molecules, atoms numbered as in the SMILES, hydrogens last, ±0.1 kcal/mol)

C[C@H](c1cc(S(N)(=O)=O)no1)[C@H]1CCC[C@H](C(N)=O)C1

conformer,shape,ΔE (kcal/mol)
1,C1-C2-C3-C4 -29°; C4-C5-S6-N7 179°; C5-S6-N7-H26 -65°; C1-C2-C12-C13 66°; C15-C16-C17-N18 -178°; C2 on C12 equatorial; C17 on C16 axial,0.00
2,C1-C2-C3-C4 113°; C4-C5-S6-N7 179°; C5-S6-N7-H26 -66°; C1-C2-C12-C13 176°; C15-C16-C17-N18 -174°; C2 on C12 equatorial; C17 on C16 axial,0.25
3,C1-C2-C3-C4 141°; C4-C5-S6-N7 -170°; C5-S6-N7-H26 66°; C1-C2-C12-C13 -70°; C15-C16-C17-N18 -167°; C2 on C12 equatorial; C17 on C16 axial,0.25
4,C1-C2-C3-C4 112°; C4-C5-S6-N7 175°; C5-S6-N7-H26 -65°; C1-C2-C12-C13 178°; C15-C16-C17-N18 -178°; C2 on C12 equatorial; C17 on C16 axial,0.27
5,C1-C2-C3-C4 -77°; C4-C5-S6-N7 -179°; C5-S6-N7-H26 65°; C1-C2-C12-C13 -177°; C15-C16-C17-N18 -179°; C2 on C12 equatorial; C17 on C16 axial,0.76

C[C@H](c1cc(S(N)(=O)=O)no1)[C@H]1CCC[C@@H](C(N)=O)C1

conformer,shape,ΔE (kcal/mol)
1,C1-C2-C3-C4 112°; C4-C5-S6-N7 177°; C5-S6-N7-H26 -65°; C1-C2-C12-C13 178°; C15-C16-C17-N18 -106°; C2 on C12 equatorial; C17 on C16 equatorial,0.00
2,C1-C2-C3-C4 -52°; C4-C5-S6-N7 175°; C5-S6-N7-H26 64°; C1-C2-C12-C13 178°; C15-C16-C17-N18 -107°; C2 on C12 equatorial; C17 on C16 equatorial,0.39
3,C1-C2-C3-C4 -5°; C4-C5-S6-N7 -96°; C5-S6-N7-H26 -108°; C1-C2-C12-C13 -65°; C15-C16-C17-N18 -117°; C2 on C12 equatorial; C17 on C16 equatorial,2.17
4,C1-C2-C3-C4 -46°; C4-C5-S6-N7 -177°; C5-S6-N7-H26 109°; C1-C2-C12-C13 177°; C15-C16-C17-N18 -106°; C2 on C12 equatorial; C17 on C16 equatorial,2.42
5,C1-C2-C3-C4 -126°; C4-C5-S6-N7 176°; C5-S6-N7-H26 -66°; C1-C2-C12-C13 -76°; C15-C16-C17-N18 -1°; C2 on C12 equatorial; C17 on C16 equatorial,2.59

C[C@H](c1cc(S(N)(=O)=O)no1)[C@@H]1CCC[C@@H](C(N)=O)C1

conformer,shape,ΔE (kcal/mol)
1,C1-C2-C3-C4 -6°; C4-C5-S6-N7 176°; C5-S6-N7-H26 -65°; C1-C2-C12-C13 61°; C15-C16-C17-N18 -47°; C2 on C12 equatorial; C17 on C16 axial,0.00
2,C1-C2-C3-C4 -63°; C4-C5-S6-N7 -95°; C5-S6-N7-H26 53°; C1-C2-C12-C13 -57°; C15-C16-C17-N18 -36°; hydrogen bond N7-H···O19 2.06 Å,2.11
3,C1-C2-C3-C4 136°; C4-C5-S6-N7 -101°; C5-S6-N7-H26 120°; C1-C2-C12-C13 -147°; C15-C16-C17-N18 -133°; C2 on C12 axial; C17 on C16 equatorial,2.55
4,C1-C2-C3-C4 -7°; C4-C5-S6-N7 -178°; C5-S6-N7-H26 66°; C1-C2-C12-C13 72°; C15-C16-C17-N18 -104°; C2 on C12 axial; C17 on C16 equatorial,3.94
5,C1-C2-C3-C4 -21°; C4-C5-S6-N7 178°; C5-S6-N7-H26 65°; C1-C2-C12-C13 -159°; C15-C16-C17-N18 -73°,3.97

C[C@H](c1cc(S)ccn1)[C@H](CCO)C(C)(C)C

conformer,shape,ΔE (kcal/mol)
1,C1-C2-C3-C4 104°; C4-C5-S6-H23 1°; C1-C2-C10-C11 10°; C2-C10-C11-C12 91°; C10-C11-C12-O13 -69°; hydrogen bond O13-H···N9 1.87 Å,0.00
2,C1-C2-C3-C4 93°; C4-C5-S6-H23 1°; C1-C2-C10-C11 33°; C2-C10-C11-C12 132°; C10-C11-C12-O13 -62°; hydrogen bond O13-H···N9 1.93 Å,0.98
3,C1-C2-C3-C4 9°; C4-C5-S6-H23 -179°; C1-C2-C10-C11 59°; C2-C10-C11-C12 70°; C10-C11-C12-O13 57°; hydrogen bond O13-H···N9 2.12 Å,1.89
4,C1-C2-C3-C4 163°; C4-C5-S6-H23 -178°; C1-C2-C10-C11 35°; C2-C10-C11-C12 65°; C10-C11-C12-O13 175°,3.61
5,C1-C2-C3-C4 103°; C4-C5-S6-H23 -1°; C1-C2-C10-C11 -47°; C2-C10-C11-C12 103°; C10-C11-C12-O13 178°,4.29

C[C@H](c1cc(S)ccn1)[C@@H](CCO)C(C)(C)C

conformer,shape,ΔE (kcal/mol)
1,C1-C2-C3-C4 115°; C4-C5-S6-H23 2°; C1-C2-C10-C11 54°; C2-C10-C11-C12 -98°; C10-C11-C12-O13 -59°,0.00
2,C1-C2-C3-C4 -52°; C4-C5-S6-H23 -5°; C1-C2-C10-C11 55°; C2-C10-C11-C12 -108°; C10-C11-C12-O13 179°,0.73
3,C1-C2-C3-C4 -53°; C4-C5-S6-H23 -3°; C1-C2-C10-C11 68°; C2-C10-C11-C12 -72°; C10-C11-C12-O13 104°,1.48
4,C1-C2-C3-C4 124°; C4-C5-S6-H23 -178°; C1-C2-C10-C11 79°; C2-C10-C11-C12 -66°; C10-C11-C12-O13 -53°,1.62
5,C1-C2-C3-C4 -72°; C4-C5-S6-H23 -4°; C1-C2-C10-C11 -179°; C2-C10-C11-C12 -135°; C10-C11-C12-O13 59°,1.67

C[C@H](c1cc2c(c3c1SC3)CCSC2)C1CCCCCC1

conformer,shape,ΔE (kcal/mol)
1,C1-C2-C3-C4 112°; C1-C2-C15-C16 180°,0.00
2,C1-C2-C3-C4 144°; C1-C2-C15-C16 72°,0.06
3,C1-C2-C3-C4 -56°; C1-C2-C15-C16 -178°,0.37
4,C1-C2-C3-C4 111°; C1-C2-C15-C16 -52°,0.59
5,C1-C2-C3-C4 -72°; C1-C2-C15-C16 -55°,0.84